Reaction enthalpies from bond strengths (calculated, isolated molecules, 298.15 K, bond dissociation enthalpies in kJ/mol, machine-learned potential, ±3 kJ/mol)

CS(=O)(=O)c1cccc2ccc(CO)cc12 + ammonia (N) -> hydroxylamine (NO) + Cc1ccc2cccc(S(C)(=O)=O)c2c1; broken O-C in CS(=O)(=O)c1cccc2ccc(CO)cc12 336.7, N-H in ammonia (N) 448.6; formed O-N in hydroxylamine (NO) 265.9, C-H in Cc1ccc2cccc(S(C)(=O)=O)c2c1 372.3; ΔH 785.3 - 638.2 = 147.1 kJ/mol

CS(=O)(=O)c1cccc2ccc(Cl)cc12 + chlorine (ClCl) -> hydrogen chloride (Cl) + CS(=O)(=O)c1cccc2ccc(Cl)c(Cl)c12; broken H-C in CS(=O)(=O)c1cccc2ccc(Cl)cc12 479.0, Cl-Cl in chlorine (ClCl) 242.0; formed H-Cl in hydrogen chloride (Cl) 431.1, C-Cl in CS(=O)(=O)c1cccc2ccc(Cl)c(Cl)c12 352.9; ΔH 721.0 - 784.0 = -63.0 kJ/mol

CSc1ccc2cccc(C(C)(C)C)c2c1 + hydrogen peroxide (OO) -> tert-butanol (CC(C)(C)O) + CSc1ccc2cccc(O)c2c1; broken C-C in CSc1ccc2cccc(C(C)(C)C)c2c1 391.5, O-O in hydrogen peroxide (OO) 209.5; formed C-O in tert-butanol (CC(C)(C)O) 402.1, C-O in CSc1ccc2cccc(O)c2c1 468.8; ΔH 601.0 - 870.9 = -269.9 kJ/mol

CSc1ccc2cccc(C(C)C)c2c1 + methane (C) -> CSc1ccc2cccc(C(C)(C)C)c2c1 + hydrogen ([H][H]); broken C-H in CSc1ccc2cccc(C(C)C)c2c1 372.4, C-H in methane (C) 438.0; formed C-C in CSc1ccc2cccc(C(C)(C)C)c2c1 310.3, H-H in hydrogen ([H][H]) 435.4; ΔH 810.4 - 745.7 = 64.7 kJ/mol